Reaction enthalpies from bond strengths, computed (isolated molecules, 298.15 K, bond dissociation enthalpies in kJ/mol, ±2 kJ/mol):

CC(C)c1ncccc1C(C)(C)C + F -> CC(C)F + CC(C)(C)c1cccnc1
Broken: C-C in CC(C)c1ncccc1C(C)(C)C 379, F-H in F 570
Formed: C-F in CC(C)F 482, C-H in CC(C)(C)c1cccnc1 441
ΔH = 949 - 923 = 26 kJ/mol

CC(C)c1ncccc1C(F)(F)F + Br -> CC(C)Br + FC(F)(F)c1cccnc1
Broken: C-C in CC(C)c1ncccc1C(F)(F)F 410, Br-H in Br 365
Formed: C-Br in CC(C)Br 298, C-H in FC(F)(F)c1cccnc1 452
ΔH = 775 - 750 = 25 kJ/mol

CC(C)c1ncccc1C=O + OO -> CC(CO)c1ncccc1C=O + O
Broken: C-H in CC(C)c1ncccc1C=O 426, O-O in OO 210
Formed: C-O in CC(CO)c1ncccc1C=O 407, H-O in O 496
ΔH = 636 - 903 = -267 kJ/mol